Geometry and vibrations of N#C[C@@H]1C=COC1, C5H5NO, computed (isolated molecules, Å, at the energy minimum)

12
N#C[C@@H]1C=COC1 C5H5NO
N 1.06 1.34 -2.42
C 0.86 0.63 -1.53
C 0.62 -0.28 -0.40
C -0.79 -0.84 -0.42
C -1.47 -0.26 0.56
O -0.77 0.61 1.33
C 0.61 0.45 0.96
H 1.39 -1.05 -0.42
H -1.17 -1.52 -1.16
H -2.51 -0.35 0.82
H 1.08 1.43 0.94
H 1.09 -0.17 1.72

Vibrational wavenumbers, cm⁻¹: 86, 171, 235, 420, 491, 571, 725, 764, 810, 848, 925, 955, 992, 1030, 1098, 1110, 1178, 1242, 1255, 1329, 1353, 1411, 1515, 1666, 2289, 3069, 3091, 3155, 3252, 3277
Zero-point energy: 241 kJ/mol
Entropy at 298.15 K (vibrations below 60 cm^-1 counted as 60): 327.6 J/(mol K)
Rotational constants (GHz): 5.940, 2.129, 1.876